## Reaction thermochemistry (calculated, isolated molecules, 298.15 K, ±0.6 to 1.2 kcal/mol)

| reaction | heat of reaction (kcal/mol) | ΔG (kcal/mol) |
| --- | --- | --- |
| C(=Cn1nnc2ccccc21)c1cncc(CCn2ccnc2)c1 + ClCl ⇌ Clc1ccc2c(c1)nnn2C=Cc1cncc(CCn2ccnc2)c1 + Cl | -21.2 | -21.9 |
| C(=Cn1nnc2ccccc21)c1cncc(CCn2ccnc2)c1 + Br ⇌ BrC(Cc1cncc(CCn2ccnc2)c1)n1nnc2ccccc21 | -11.6 | -0.3 |
| COC1CCCC(C#N)C1 + ClCl ⇌ COC1CCCC(Cl)(C#N)C1 + Cl | -26.6 | -25.9 |
| COC1CCCC(C#N)C1 + O ⇌ COC1CCCC(C(N)=O)C1 | -16.7 | -5.8 |
| C#CCC(=O)CC(F)(F)F + [H][H] ⇌ C#CCC(O)CC(F)(F)F | -19.4 | -10.4 |
| C#CCC(=O)CC(F)(F)F + C ⇌ C#CCC(C)=O + CC(F)(F)F | -3.0 | -5.1 |